**Computed electron affinities of radicals (isolated molecules, 298.15 K, from a machine-learned potential, ±3 kJ/mol)**

radical                                 anion                                    electron affinity (kJ/mol)
CSC1CCC2CCCCCC2(Oc2nnn(C([O])=O)n2)CC1  CSC1CCC2CCCCCC2(Oc2nnn(C(=O)[O-])n2)CC1  461.5